Calculated enthalpies of isomers of C5H6O (gas phase, 298.15 K, from a machine-learned potential, ±1.2 kJ/mol)

| isomer | ΔH relative to the lowest isomer listed (kJ/mol) |
| --- | --- |
| C=CCC=C=O | 0 |
| CCC#CC=O | 45 |
| C#CC/C=C/O | 84 |
| CC1=C[C@@H]1C=O | 93 |
| C#C/C=C/OC | 110 |
| C1=CC1[C@@H]1CO1 | 221 |